Reaction enthalpies from bond strengths, computed (isolated molecules, 298.15 K, bond dissociation enthalpies in kJ/mol, ±3 kJ/mol)

CC(C)CC(=O)C(O)C(N)=O + ammonia, N → CC(C)CC(=O)C(N)O + formamide, NC=O
Broken: C-C in CC(C)CC(=O)C(O)C(N)=O 299, N-H in ammonia, N 449
Formed: C-N in CC(C)CC(=O)C(N)O 305, C-H in formamide, NC=O 393
ΔH = 748 - 698 = 50 kJ/mol

COC(=O)c1cc2ccc(OC(C)=O)cc2o1 + water, O → methyl hydroperoxide, COO + CC(=O)Oc1ccc2cc(C=O)oc2c1
Broken: O-C in COC(=O)c1cc2ccc(OC(C)=O)cc2o1 418, O-H in water, O 496
Formed: O-O in methyl hydroperoxide, COO 184, C-H in CC(=O)Oc1ccc2cc(C=O)oc2c1 382
ΔH = 914 - 566 = 348 kJ/mol